# Bond dissociation enthalpies (computed, isolated molecules, 298.15 K, some bonds left out, from a machine-learned potential, ±0.02 eV)

## C#CCCC(=O)S

bond: radicals formed, bond dissociation enthalpy (eV)
- C-H: [C]#CCCC(=O)S + [H], 5.787
- C-C: [C]#C + [CH2]CC(=O)S, 5.422
- C-H: C#CC[CH]C(=O)S + [H], 4.067
- C-H: C#C[CH]CC(=O)S + [H], 3.891
- S-H: C#CCCC(=O)[S] + [H], 3.853
- C-C: C#CC[CH2] + O=[C]S, 3.557
- C-S: C#CCC[C]=O + [SH], 3.228
- C-C: C#C[CH2] + [CH2]C(=O)S, 3.203

## CCC1CN1C1CC1

- C-H: CCC1CN1C1[CH]C1 + [H], 4.726
- C-H: CCC1[CH]N1C1CC1 + [H], 4.560
- C-H: CC[C]1CN1C1CC1 + [H], 4.517
- C-H: CCC1CN1[C]1CC1 + [H], 4.427
- C-H: [CH2]CC1CN1C1CC1 + [H], 4.408
- C-H: C[CH]C1CN1C1CC1 + [H], 4.209
- C-C: [CH2]C + [CH]1CN1C1CC1, 4.169
- C-N: CCC1C[N]1 + [CH]1CC1, 3.870
- C-C: [CH3] + [CH2]C1CN1C1CC1, 3.818

## O=P(O)(O)OC=CBr

- O-P: O=[P](O)OC=CBr + [OH], 5.345
- O-H: [O]P(=O)(O)OC=CBr + [H], 5.035
- C-H: O=P(O)(O)OC=[C]Br + [H], 4.845
- C-H: O=P(O)(O)O[C]=CBr + [H], 4.821
- C-O: [O]P(=O)(O)O + [CH]=CBr, 4.411
- O-P: O=[P](O)O + [O]C=CBr, 3.672
- C-Br: [CH]=COP(=O)(O)O + [Br], 3.542

## COCCPF

- F-P: COCC[PH] + [F], 5.067
- C-H: COC[CH]PF + [H], 4.237
- C-H: [CH2]OCCPF + [H], 4.184
- C-H: CO[CH]CPF + [H], 4.053
- C-O: C[O] + [CH2]CPF, 3.657
- C-O: [CH3] + [O]CCPF, 3.633
- C-C: [CH2]OC + [CH2]PF, 3.599
- P-H: COCC[P]F + [H], 3.397
- C-P: [CH2]COC + F[PH], 3.185

## CC(N)CC1CC1

- C-H: CC(N)CC1[CH]C1 + [H], 4.709
- C-H: CC(N)C[C]1CC1 + [H], 4.598
- C-H: [CH2]C(N)CC1CC1 + [H], 4.445
- N-H: CC([NH])CC1CC1 + [H], 4.367
- C-C: [CH2]C(C)N + [CH]1CC1, 4.307
- C-H: CC(N)[CH]C1CC1 + [H], 4.258
- C-H: C[C](N)CC1CC1 + [H], 3.943
- C-N: C[CH]CC1CC1 + [NH2], 3.752
- C-C: [CH3] + N[CH]CC1CC1, 3.607
- C-C: C[CH]N + [CH2]C1CC1, 3.477

## N=CN

- N-H: [NH]C=N + [H], 4.376
- C-N: [CH]=N + [NH2], 4.256
- C-H: N=[C]N + [H], 4.244
- N-H: [N]=CN + [H], 4.197

## CCN=CCN(C)C

- C-H: [CH2]CN=CCN(C)C + [H], 4.428
- C-H: CCN=[C]CN(C)C + [H], 4.214
- C-H: [CH2]N(C)CC=NCC + [H], 4.022
- C-H: C[CH]N=CCN(C)C + [H], 3.717
- C-C: [CH]=NCC + [CH2]N(C)C, 3.531
- C-H: CCN=C[CH]N(C)C + [H], 3.466
- C-N: CCN=CC[N]C + [CH3], 3.422
- C-C: [CH3] + [CH2]N=CCN(C)C, 3.409
- C-N: [CH2]C + CN(C)CC=[N], 3.238
- C-N: [CH2]C=NCC + C[N]C, 2.958

## ON=Cn1cc(F)nn1

- C-F: ON=Cn1c[c]nn1 + [F], 5.599
- C-H: ON=Cn1[c]c(F)nn1 + [H], 5.337
- C-N: [CH]=NO + FC1=C[N]N=N1, 4.215
- O-H: [O]N=Cn1cc(F)nn1 + [H], 3.771
- N-O: [OH] + [N]=Cn1cc(F)nn1, 2.802